Reaction enthalpies from bond strengths, calculated (isolated molecules, 298.15 K, bond dissociation enthalpies in kcal/mol, ±0.5 kcal/mol)

Nc1cnncc1CO + chloromethane (CCl) -> methylamine (CN) + OCc1cnncc1Cl; broken N-C in Nc1cnncc1CO 108.2, C-Cl in chloromethane (CCl) 83.6; formed N-C in methylamine (CN) 84.2, C-Cl in OCc1cnncc1Cl 95.2; ΔH 191.8 - 179.4 = 12.4 kcal/mol

CSc1ncco1 + hydrogen ([H][H]) -> Sc1ncco1 + methane (C); broken S-C in CSc1ncco1 68.6, H-H in hydrogen ([H][H]) 104.1; formed S-H in Sc1ncco1 80.2, C-H in methane (C) 104.7; ΔH 172.7 - 184.9 = -12.2 kcal/mol